**Computed tautomers (isolated molecules, 298.15 K, machine-learned potential, ±0.5 kcal/mol)**

{"tautomer_a": "C=C(O)N=C(O)C(O)OCN", "tautomer_b": "CC(=O)NC(O)C(=O)OCN", "delta_h_a_to_b_kcal_per_mol": -36.1, "delta_g_a_to_b_kcal_per_mol": -37.2}
{"tautomer_a": "CC(O)=NC(O)=C(O)OCN", "tautomer_b": "CC(=O)NC(O)C(=O)OCN", "delta_h_a_to_b_kcal_per_mol": -31.1, "delta_g_a_to_b_kcal_per_mol": -31.8}
{"tautomer_a": "CC(=O)NC(=O)C(O)OCN", "tautomer_b": "CC(=O)NC(O)C(=O)OCN", "delta_h_a_to_b_kcal_per_mol": -5.8, "delta_g_a_to_b_kcal_per_mol": -6.9}
{"tautomer_a": "CC(O)=NC(O)C(=O)OCN", "tautomer_b": "CC(=O)NC(O)C(=O)OCN", "delta_h_a_to_b_kcal_per_mol": -11.2, "delta_g_a_to_b_kcal_per_mol": -12.0}
{"tautomer_a": "CC(=O)NC(=O)C(O)OCO", "tautomer_b": "CC(=O)NC(O)C(=O)OCO", "delta_h_a_to_b_kcal_per_mol": -4.9, "delta_g_a_to_b_kcal_per_mol": -5.3}
{"tautomer_a": "CC(=O)N=C(O)C(O)OCO", "tautomer_b": "CC(=O)NC(O)C(=O)OCO", "delta_h_a_to_b_kcal_per_mol": -17.0, "delta_g_a_to_b_kcal_per_mol": -16.9}
{"tautomer_a": "C=C(O)N=C(O)C(O)OCO", "tautomer_b": "CC(=O)NC(O)C(=O)OCO", "delta_h_a_to_b_kcal_per_mol": -36.4, "delta_g_a_to_b_kcal_per_mol": -37.4}
{"tautomer_a": "C=C(O)NC(O)=C(O)OCO", "tautomer_b": "CC(=O)NC(O)C(=O)OCO", "delta_h_a_to_b_kcal_per_mol": -49.7, "delta_g_a_to_b_kcal_per_mol": -50.4}
{"tautomer_a": "C=C(O)N=C(O)C(O)OCS", "tautomer_b": "CC(=O)NC(O)C(=O)OCS", "delta_h_a_to_b_kcal_per_mol": -34.7, "delta_g_a_to_b_kcal_per_mol": -35.6}
{"tautomer_a": "C=C(O)NC(O)C(=O)OCS", "tautomer_b": "CC(=O)NC(O)C(=O)OCS", "delta_h_a_to_b_kcal_per_mol": -25.6, "delta_g_a_to_b_kcal_per_mol": -26.4}
{"tautomer_a": "CC(=O)NC(=O)C(O)OCS", "tautomer_b": "CC(=O)NC(O)C(=O)OCS", "delta_h_a_to_b_kcal_per_mol": -5.8, "delta_g_a_to_b_kcal_per_mol": -6.1}
{"tautomer_a": "CC(=O)NC(O)=C(O)OCS", "tautomer_b": "CC(=O)NC(O)C(=O)OCS", "delta_h_a_to_b_kcal_per_mol": -20.7, "delta_g_a_to_b_kcal_per_mol": -21.1}
{"tautomer_a": "CC(=O)NC(O)C(=O)OC=[N+]([O-])O", "tautomer_b": "CC(=O)NC(O)C(=O)OC[N+](=O)[O-]", "delta_h_a_to_b_kcal_per_mol": -19.7, "delta_g_a_to_b_kcal_per_mol": -18.5}
{"tautomer_a": "CC(=O)N=C(O)C(O)OC=[N+]([O-])O", "tautomer_b": "CC(=O)NC(O)C(=O)OC[N+](=O)[O-]", "delta_h_a_to_b_kcal_per_mol": -26.4, "delta_g_a_to_b_kcal_per_mol": -27.6}
{"tautomer_a": "C=C(O)NC(=O)C(O)OC[N+](=O)[O-]", "tautomer_b": "CC(=O)NC(O)C(=O)OC[N+](=O)[O-]", "delta_h_a_to_b_kcal_per_mol": -20.0, "delta_g_a_to_b_kcal_per_mol": -20.8}
{"tautomer_a": "CC(=O)NC(=O)C(O)OC=[N+]([O-])O", "tautomer_b": "CC(=O)NC(O)C(=O)OC[N+](=O)[O-]", "delta_h_a_to_b_kcal_per_mol": -15.0, "delta_g_a_to_b_kcal_per_mol": -16.0}
{"tautomer_a": "C=C(O)NCOC(=O)C(O)Br", "tautomer_b": "CC(=O)NCOC(=O)C(O)Br", "delta_h_a_to_b_kcal_per_mol": -24.7, "delta_g_a_to_b_kcal_per_mol": -25.2}
{"tautomer_a": "C=C(O)NCOC(O)=C(O)Br", "tautomer_b": "CC(=O)NCOC(=O)C(O)Br", "delta_h_a_to_b_kcal_per_mol": -53.3, "delta_g_a_to_b_kcal_per_mol": -54.1}
{"tautomer_a": "CC(O)=NCOC(=O)C(O)Br", "tautomer_b": "CC(=O)NCOC(=O)C(O)Br", "delta_h_a_to_b_kcal_per_mol": -13.8, "delta_g_a_to_b_kcal_per_mol": -14.5}
{"tautomer_a": "CC(=O)NCOC(O)C(=O)Br", "tautomer_b": "CC(=O)NCOC(=O)C(O)Br", "delta_h_a_to_b_kcal_per_mol": -11.0, "delta_g_a_to_b_kcal_per_mol": -11.3}
{"tautomer_a": "CC(O)=NCOC(O)=C(O)C(C)(C)C", "tautomer_b": "CC(=O)NCOC(=O)C(O)C(C)(C)C", "delta_h_a_to_b_kcal_per_mol": -41.8, "delta_g_a_to_b_kcal_per_mol": -41.9}
{"tautomer_a": "CC(O)=NCOC(=O)C(O)C(C)(C)C", "tautomer_b": "CC(=O)NCOC(=O)C(O)C(C)(C)C", "delta_h_a_to_b_kcal_per_mol": -14.2, "delta_g_a_to_b_kcal_per_mol": -14.9}
{"tautomer_a": "C=C(O)NCOC(O)C(=O)C(C)(C)C", "tautomer_b": "CC(=O)NCOC(=O)C(O)C(C)(C)C", "delta_h_a_to_b_kcal_per_mol": -38.7, "delta_g_a_to_b_kcal_per_mol": -40.0}
{"tautomer_a": "C=C(O)NCOC(=O)C(O)C(C)(C)C", "tautomer_b": "CC(=O)NCOC(=O)C(O)C(C)(C)C", "delta_h_a_to_b_kcal_per_mol": -23.5, "delta_g_a_to_b_kcal_per_mol": -24.4}
{"tautomer_a": "CC(=O)NCOC(O)C(=O)C(F)(F)F", "tautomer_b": "CC(=O)NCOC(=O)C(O)C(F)(F)F", "delta_h_a_to_b_kcal_per_mol": -22.6, "delta_g_a_to_b_kcal_per_mol": -22.2}
{"tautomer_a": "C=C(O)NCOC(O)C(=O)C(F)(F)F", "tautomer_b": "CC(=O)NCOC(=O)C(O)C(F)(F)F", "delta_h_a_to_b_kcal_per_mol": -45.9, "delta_g_a_to_b_kcal_per_mol": -46.2}
{"tautomer_a": "CC(O)=NCOC(O)=C(O)C(F)(F)F", "tautomer_b": "CC(=O)NCOC(=O)C(O)C(F)(F)F", "delta_h_a_to_b_kcal_per_mol": -39.2, "delta_g_a_to_b_kcal_per_mol": -39.8}
{"tautomer_a": "C=C(O)NCOC(=O)C(O)C(F)(F)F", "tautomer_b": "CC(=O)NCOC(=O)C(O)C(F)(F)F", "delta_h_a_to_b_kcal_per_mol": -22.8, "delta_g_a_to_b_kcal_per_mol": -23.9}
{"tautomer_a": "CC(O)=NCOC(=O)C(=O)CO", "tautomer_b": "CC(=O)NCOC(=O)C(O)C=O", "delta_h_a_to_b_kcal_per_mol": -14.0, "delta_g_a_to_b_kcal_per_mol": -13.9}
{"tautomer_a": "CC(=O)NCOC(=O)C(O)=CO", "tautomer_b": "CC(=O)NCOC(=O)C(O)C=O", "delta_h_a_to_b_kcal_per_mol": 2.1, "delta_g_a_to_b_kcal_per_mol": 1.7}
{"tautomer_a": "C=C(O)NCOC(=O)C(O)=CO", "tautomer_b": "CC(=O)NCOC(=O)C(O)C=O", "delta_h_a_to_b_kcal_per_mol": -24.2, "delta_g_a_to_b_kcal_per_mol": -25.3}
{"tautomer_a": "CC(=O)NCOC(O)=C(O)C=O", "tautomer_b": "CC(=O)NCOC(=O)C(O)C=O", "delta_h_a_to_b_kcal_per_mol": -8.6, "delta_g_a_to_b_kcal_per_mol": -8.9}
{"tautomer_a": "C=C(O)NCOC(O)=C(O)CN", "tautomer_b": "CC(=O)NCOC(=O)C(O)CN", "delta_h_a_to_b_kcal_per_mol": -45.3, "delta_g_a_to_b_kcal_per_mol": -46.4}
{"tautomer_a": "CC(O)=NCOC(O)C(O)C=N", "tautomer_b": "CC(=O)NCOC(=O)C(O)CN", "delta_h_a_to_b_kcal_per_mol": -35.3, "delta_g_a_to_b_kcal_per_mol": -35.4}
{"tautomer_a": "CC(O)=NCOC(=O)C(O)CN", "tautomer_b": "CC(=O)NCOC(=O)C(O)CN", "delta_h_a_to_b_kcal_per_mol": -12.8, "delta_g_a_to_b_kcal_per_mol": -13.2}
{"tautomer_a": "CC(=O)NCOC(O)C(O)C=N", "tautomer_b": "CC(=O)NCOC(=O)C(O)CN", "delta_h_a_to_b_kcal_per_mol": -21.5, "delta_g_a_to_b_kcal_per_mol": -21.5}
{"tautomer_a": "CC(O)=NCOC(O)C(O)C=O", "tautomer_b": "CC(=O)NCOC(=O)C(O)CO", "delta_h_a_to_b_kcal_per_mol": -30.3, "delta_g_a_to_b_kcal_per_mol": -32.1}
{"tautomer_a": "CC(=O)NCOC(O)=C(O)CO", "tautomer_b": "CC(=O)NCOC(=O)C(O)CO", "delta_h_a_to_b_kcal_per_mol": -25.6, "delta_g_a_to_b_kcal_per_mol": -25.9}
{"tautomer_a": "CC(=O)NCOC(O)C(=O)CO", "tautomer_b": "CC(=O)NCOC(=O)C(O)CO", "delta_h_a_to_b_kcal_per_mol": -13.5, "delta_g_a_to_b_kcal_per_mol": -13.9}
{"tautomer_a": "CC(=O)NCOC(O)C(O)C=O", "tautomer_b": "CC(=O)NCOC(=O)C(O)CO", "delta_h_a_to_b_kcal_per_mol": -14.2, "delta_g_a_to_b_kcal_per_mol": -15.0}
{"tautomer_a": "C=C(O)NCOC(=O)C(O)Cc1ccccc1", "tautomer_b": "CC(=O)NCOC(=O)C(O)Cc1ccccc1", "delta_h_a_to_b_kcal_per_mol": -24.8, "delta_g_a_to_b_kcal_per_mol": -25.8}
{"tautomer_a": "CC(O)=NCOC(O)=C(O)Cc1ccccc1", "tautomer_b": "CC(=O)NCOC(=O)C(O)Cc1ccccc1", "delta_h_a_to_b_kcal_per_mol": -41.4, "delta_g_a_to_b_kcal_per_mol": -41.7}
{"tautomer_a": "CC(=O)NCOC(O)C(=O)Cc1ccccc1", "tautomer_b": "CC(=O)NCOC(=O)C(O)Cc1ccccc1", "delta_h_a_to_b_kcal_per_mol": -14.6, "delta_g_a_to_b_kcal_per_mol": -15.1}
{"tautomer_a": "C=C(O)NCOC(O)C(=O)Cc1ccccc1", "tautomer_b": "CC(=O)NCOC(=O)C(O)Cc1ccccc1", "delta_h_a_to_b_kcal_per_mol": -38.2, "delta_g_a_to_b_kcal_per_mol": -39.2}
{"tautomer_a": "CC(=O)NCOC(O)=C(O)Cl", "tautomer_b": "CC(=O)NCOC(=O)C(O)Cl", "delta_h_a_to_b_kcal_per_mol": -29.1, "delta_g_a_to_b_kcal_per_mol": -29.1}
{"tautomer_a": "C=C(O)NCOC(O)=C(O)Cl", "tautomer_b": "CC(=O)NCOC(=O)C(O)Cl", "delta_h_a_to_b_kcal_per_mol": -50.1, "delta_g_a_to_b_kcal_per_mol": -51.4}
{"tautomer_a": "CC(O)=NCOC(O)C(=O)Cl", "tautomer_b": "CC(=O)NCOC(=O)C(O)Cl", "delta_h_a_to_b_kcal_per_mol": -23.4, "delta_g_a_to_b_kcal_per_mol": -24.0}
{"tautomer_a": "C=C(O)NCOC(=O)C(O)Cl", "tautomer_b": "CC(=O)NCOC(=O)C(O)Cl", "delta_h_a_to_b_kcal_per_mol": -23.6, "delta_g_a_to_b_kcal_per_mol": -24.4}